**Computed bond lengths and angles (isolated molecules, atoms numbered as in the SMILES, hydrogens last)**

**CS(=O)(=O)C1CCN([N+](=O)[O-])CC1**

bond     length (Å)
C1-S2    1.767
S2=O3    1.435
S2=O4    1.434
S2-C5    1.788
C5-C6    1.525
C6-C7    1.519
C7-N8    1.462
N8-N9    1.395
N9=O10   1.219
N9-O11   1.219
N8-C12   1.461
C12-C13  1.521
C13-C5   1.521

angle      value (degrees)
C1-S2-O3   108.1
C1-S2-O4   107.7
C1-S2-C5   104.6
O3-S2-O4   120.1
O3-S2-C5   108.1
O4-S2-C5   107.3
S2-C5-C6   107.8
S2-C5-C13  112.7
C6-C5-C13  109.7
C5-C6-C7   110.5
C6-C7-N8   109.5
C7-N8-N9   113.7
C7-N8-C12  115.7
N9-N8-C12  113.5

**CS(=O)(=O)N1CCC(C(F)(F)F)CC1**

bond     length (Å)
C1-S2    1.768
S2=O3    1.426
S2=O4    1.426
S2-N5    1.638
N5-C6    1.463
C6-C7    1.520
C7-C8    1.526
C8-C9    1.508
C9-F10   1.340
C9-F11   1.339
C9-F12   1.340
C8-C13   1.526
C13-C14  1.520
C14-N5   1.463

angle      value (degrees)
C1-S2-O3   107.3
C1-S2-O4   107.3
C1-S2-N5   105.9
O3-S2-O4   121.5
O3-S2-N5   106.9
O4-S2-N5   106.9
S2-N5-C6   117.2
S2-N5-C14  117.2
C6-N5-C14  113.9
N5-C6-C7   109.4
C6-C7-C8   110.1
C7-C8-C9   111.4
C7-C8-C13  110.4
C9-C8-C13  111.4

**CS(=O)(=O)N1CCC(C(N)=O)CC1**

bond     length (Å)
C1-S2    1.769
S2=O3    1.426
S2=O4    1.426
S2-N5    1.636
N5-C6    1.463
C6-C7    1.520
C7-C8    1.529
C8-C9    1.517
C9-N10   1.359
C9=O11   1.215
C8-C12   1.528
C12-C13  1.519
C13-N5   1.463

angle      value (degrees)
C1-S2-O3   107.2
C1-S2-O4   107.3
C1-S2-N5   105.9
O3-S2-O4   121.4
O3-S2-N5   107.1
O4-S2-N5   107.1
S2-N5-C6   117.2
S2-N5-C13  117.2
C6-N5-C13  113.9
N5-C6-C7   109.5
C6-C7-C8   110.8
C7-C8-C9   109.7
C7-C8-C12  109.5
C9-C8-C12  110.0

**CS(=O)(=O)N1CCC(C2CC2)CC1**

bond     length (Å)
C1-S2    1.769
S2=O3    1.427
S2=O4    1.427
S2-N5    1.635
N5-C6    1.465
C6-C7    1.520
C7-C8    1.526
C8-C9    1.505
C9-C10   1.501
C10-C11  1.506
C8-C12   1.526
C12-C13  1.520
C13-N5   1.465
C11-C9   1.501

angle      value (degrees)
C1-S2-O3   107.3
C1-S2-O4   107.2
C1-S2-N5   105.9
O3-S2-O4   121.2
O3-S2-N5   107.2
O4-S2-N5   107.2
S2-N5-C6   117.2
S2-N5-C13  117.2
C6-N5-C13  113.8
N5-C6-C7   109.3
C6-C7-C8   111.5
C7-C8-C9   111.7
C7-C8-C12  109.6
C9-C8-C12  111.7

**CS(=O)(=O)N1CCC(CN)CC1**

bond     length (Å)
C1-S2    1.769
S2=O3    1.427
S2=O4    1.427
S2-N5    1.634
N5-C6    1.464
C6-C7    1.520
C7-C8    1.524
C8-C9    1.521
C9-N10   1.461
C8-C11   1.524
C11-C12  1.519
C12-N5   1.466

angle      value (degrees)
C1-S2-O3   107.2
C1-S2-O4   107.1
C1-S2-N5   106.0
O3-S2-O4   121.2
O3-S2-N5   107.2
O4-S2-N5   107.2
S2-N5-C6   117.2
S2-N5-C12  117.4
C6-N5-C12  113.7
N5-C6-C7   109.3
C6-C7-C8   111.4
C7-C8-C9   111.1
C7-C8-C11  109.6
C9-C8-C11  112.0

**CS(=O)(=O)N1CCC(O)CC1**

bond     length (Å)
C1-S2    1.769
S2=O3    1.427
S2=O4    1.427
S2-N5    1.635
N5-C6    1.465
C6-C7    1.520
C7-C8    1.524
C8-O9    1.427
C8-C10   1.518
C10-C11  1.520
C11-N5   1.467

angle      value (degrees)
C1-S2-O3   107.3
C1-S2-O4   107.3
C1-S2-N5   106.0
O3-S2-O4   121.2
O3-S2-N5   107.1
O4-S2-N5   107.1
S2-N5-C6   117.0
S2-N5-C11  117.1
C6-N5-C11  113.5
N5-C6-C7   108.8
C6-C7-C8   111.5
C7-C8-O9   111.2
C7-C8-C10  110.5
O9-C8-C10  106.5